## Reaction enthalpies from bond strengths, computed (gas phase, 298.15 K, bond dissociation enthalpies in kcal/mol, ±0.5 kcal/mol)

C=Cc1cccnc1 + N → C=Cc1cccnc1N + [H][H]
Broken: C-H in C=Cc1cccnc1 106.3, N-H in N 107.2
Formed: C-N in C=Cc1cccnc1N 103.8, H-H in [H][H] 104.1
ΔH = 213.5 - 207.9 = 5.6 kcal/mol

FC(F)(F)C1CCC1 + BrBr → Br + FC(F)(F)C1CC(Br)C1
Broken: H-C in FC(F)(F)C1CCC1 100.3, Br-Br in BrBr 46.0
Formed: H-Br in Br 87.2, C-Br in FC(F)(F)C1CC(Br)C1 71.8
ΔH = 146.3 - 159.0 = -12.7 kcal/mol